Computed positions (Å), relaxed molecules. Atoms in the order of the SMILES, hydrogens last

32
C13H17NO
C 1.441 3.351 2.945
C 0.598 2.436 2.103
C 0.238 1.169 2.559
C -0.517 0.312 1.765
C -0.923 0.698 0.491
C -1.720 -0.243 -0.367
C -1.013 -0.626 -1.668
C 0.288 -1.353 -1.409
C 1.018 -2.006 -2.604
C 1.396 -3.178 -1.672
C 0.241 -2.747 -0.741
N -2.985 0.449 -0.776
O -3.972 -0.223 -0.605
C -0.573 1.968 0.032
C 0.174 2.823 0.831
H 2.502 3.180 2.758
H 1.230 4.395 2.719
H 1.262 3.188 4.006
H 0.546 0.850 3.546
H -0.793 -0.665 2.140
H -1.997 -1.140 0.192
H -0.834 0.274 -2.260
H -1.681 -1.270 -2.248
H 0.977 -0.707 -0.863
H 1.819 -1.445 -3.081
H 0.302 -2.324 -3.364
H 1.369 -4.184 -2.083
H 2.364 -3.012 -1.202
H 0.398 -2.806 0.335
H -0.685 -3.264 -0.995
H -0.898 2.294 -0.947
H 0.430 3.809 0.465

SMILES: Cc1ccc([C@H](CC2CCC2)N=O)cc1

---

17
C4H9FN2O
N 0.400 0.901 -1.790
C 0.957 -0.178 -0.984
C -0.034 -0.706 0.020
C -1.279 0.053 0.376
C -1.018 1.134 1.401
F -0.114 2.073 0.899
N 0.139 -1.803 0.655
O 1.357 -2.408 0.289
H 1.003 1.074 -2.582
H 0.366 1.757 -1.251
H 1.228 -1.005 -1.640
H 1.869 0.090 -0.439
H -1.996 -0.643 0.810
H -1.711 0.493 -0.521
H -1.933 1.671 1.649
H -0.576 0.718 2.305
H 1.339 -3.218 0.803

SMILES: NC/C(CCF)=N\O